## Enthalpies of isomers (calculated, gas phase, 298.15 K, ±0.8 kJ/mol)

### C9H9NO2

isomer: relative enthalpy (kJ/mol)
C/C(=C/c1ccccc1)[N+](=O)[O-]: 15
C/C(=C\c1ccccc1)[N+](=O)[O-]: 0

### C7H12N2

CC[C@@]1(C#N)NC[C@H]1C: 5
CC[C@@]1(C#N)NC[C@@H]1C: 0

### C5H9ClN2O2

O=[N+]([O-])N[C@@H]1CCC[C@@H]1Cl: 0
O=[N+]([O-])N[C@@H]1CCC[C@H]1Cl: 6